**Geometry and vibrations (computed, isolated molecules, Å, at the energy minimum)**

CP(C)[C@]1(C)[C@H]2C[C@H]2C[C@@H](C(F)(F)F)[C@@H]1COc1nnno1, C13H19F3N3O2P:

Frequencies (harmonic, cm-1): 19, 38, 44, 56, 64, 76, 106, 139, 143, 153, 179, 183, 204, 224, 229, 236, 251, 268, 286, 295, 309, 328, 336, 361, 381, 400, 419, 454, 472, 487, 545, 561, 572, 636, 653, 675, 692, 699, 720, 723, 774, 783, 790, 832, 836, 839, 872, 876, 902, 917, 927, 957, 970, 992, 1001, 1018, 1029, 1041, 1050, 1056, 1084, 1095, 1116, 1132, 1139, 1144, 1153, 1157, 1183, 1201, 1226, 1244, 1265, 1291, 1301, 1306, 1320, 1335, 1338, 1357, 1380, 1390, 1407, 1414, 1422, 1427, 1433, 1456, 1465, 1468, 1477, 1482, 1499, 1500, 1504, 1511, 1523, 1631, 3029, 3031, 3035, 3037, 3048, 3068, 3101, 3106, 3112, 3113, 3118, 3122, 3137, 3137, 3141, 3142, 3166, 3167, 3228
Zero-point energy: 202.8 kcal/mol
Entropy at 298.15 K (vibrations below 60 cm^-1 counted as 60): 636.2 J/(mol K)
Rotational constants (GHz): 0.377, 0.191, 0.155

41
CP(C)[C@]1(C)[C@H]2C[C@H]2C[C@@H](C(F)(F)F)[C@@H]1COc1nnno1 C13H19F3N3O2P
C -1.292 1.129 2.482
C 0.092 0.734 2.043
C -1.218 0.178 -3.842
H 1.620 -2.159 1.459
C -1.875 -2.079 -0.688
H -0.648 -0.684 3.554
C 0.494 0.780 0.587
C -0.161 0.151 -1.778
H 0.882 1.036 2.721
H 3.407 2.047 0.399
C -0.852 -0.310 2.560
C 0.632 2.259 0.192
C -0.581 0.107 -0.312
H 1.180 2.410 -0.738
C -0.901 -1.312 0.189
C 2.289 -1.318 1.625
P 2.164 -0.058 0.287
N -0.118 -0.035 -4.509
H -1.390 1.686 3.401
F -3.023 -1.419 -0.871
H 0.475 1.002 -1.999
H -0.358 2.705 0.082
F -1.378 -2.365 -1.899
H 3.309 -1.702 1.600
C 3.322 1.163 1.025
H 1.157 2.807 0.972
H 4.303 0.689 1.067
F -2.186 -3.258 -0.126
H -1.329 -2.323 2.029
H -1.490 0.712 -0.239
H -2.546 -1.161 1.568
H 3.040 1.460 2.037
H 2.096 -0.904 2.614
C -1.467 -1.325 1.619
H 0.021 -1.897 0.150
N -0.548 -0.069 -5.810
H 0.354 -0.747 -2.105
O -2.297 0.283 -4.591
H -2.023 1.376 1.724
O -1.378 0.307 -2.555
N -1.777 0.105 -5.923

CS(=O)(=O)c1cccc(O)c1S, C7H8O3S2:

Frequencies (harmonic, cm-1): 76, 85, 164, 184, 210, 244, 250, 266, 271, 308, 318, 358, 436, 483, 503, 519, 532, 549, 586, 598, 720, 746, 782, 815, 884, 929, 957, 980, 986, 998, 1063, 1126, 1160, 1181, 1202, 1249, 1328, 1351, 1353, 1369, 1457, 1467, 1472, 1496, 1620, 1637, 2683, 3058, 3165, 3176, 3200, 3214, 3226, 3712
Zero-point energy: 89.6 kcal/mol
Entropy at 298.15 K (vibrations below 60 cm^-1 counted as 60): 440.1 J/(mol K)
Rotational constants (GHz): 1.165, 0.636, 0.454

20
CS(=O)(=O)c1cccc(O)c1S C7H8O3S2
H -3.650 0.311 -0.811
S -1.413 0.447 -1.374
H 2.525 2.381 0.665
C 0.783 1.497 -0.220
H -0.711 -2.363 -1.143
H 3.277 0.260 1.723
S -0.434 -2.406 0.167
H 1.613 -2.746 1.242
C 1.946 1.478 0.545
C 0.451 -0.872 0.230
C 0.042 0.333 -0.367
C -2.737 0.287 -0.220
O -1.449 -0.686 -2.259
O 2.115 -1.987 1.569
C 2.369 0.304 1.140
H -2.700 1.129 0.466
H 0.443 2.397 -0.711
H -2.641 -0.662 0.302
C 1.634 -0.869 0.978
O -1.463 1.769 -1.921

COC[C@H](Cl)CCC(F)(F)F, C6H10ClF3O:

Frequencies (harmonic, cm-1): 29, 54, 66, 100, 121, 141, 156, 217, 234, 292, 342, 362, 394, 440, 502, 544, 574, 667, 719, 810, 858, 937, 991, 1015, 1072, 1099, 1124, 1157, 1178, 1183, 1194, 1229, 1250, 1253, 1287, 1299, 1331, 1351, 1390, 1424, 1439, 1483, 1486, 1501, 1502, 1512, 1527, 2990, 3003, 3040, 3056, 3062, 3074, 3096, 3111, 3135, 3147
Zero-point energy: 102.3 kcal/mol
Entropy at 298.15 K (vibrations below 60 cm^-1 counted as 60): 467.1 J/(mol K)
Rotational constants (GHz): 1.256, 0.444, 0.354

21
COC[C@H](Cl)CCC(F)(F)F C6H10ClF3O
H -1.988 0.785 1.495
H 0.950 -0.851 -1.794
H -2.392 1.520 -0.056
C 2.593 -2.239 -0.327
H 3.115 -1.657 -1.091
C -0.397 0.683 0.032
O 1.411 -1.588 0.085
F -0.763 3.544 0.273
C -0.714 -0.720 -0.442
H -1.157 -1.309 0.359
C 0.506 -1.439 -0.982
H 3.228 -2.338 0.548
H 2.374 -3.233 -0.729
F -0.299 2.646 2.175
H 0.215 -2.414 -1.385
F -2.302 3.325 1.765
C -1.593 1.374 0.668
H -0.031 1.267 -0.814
Cl -1.935 -0.680 -1.757
H 0.415 0.599 0.755
C -1.237 2.724 1.221

CN(C)C[C@H](C#N)c1ccc(Cl)cc1, C11H13ClN2:

Frequencies (harmonic, cm-1): 29, 39, 49, 95, 108, 133, 180, 224, 245, 266, 286, 330, 360, 375, 405, 412, 414, 465, 522, 527, 574, 640, 686, 728, 799, 833, 843, 877, 960, 980, 981, 1007, 1037, 1056, 1070, 1088, 1122, 1123, 1127, 1175, 1198, 1204, 1219, 1283, 1304, 1315, 1317, 1335, 1363, 1406, 1441, 1447, 1472, 1494, 1497, 1508, 1509, 1519, 1533, 1623, 1648, 2294, 2948, 2950, 2954, 3065, 3082, 3083, 3088, 3125, 3132, 3184, 3195, 3214, 3215
Zero-point energy: 137.7 kcal/mol
Entropy at 298.15 K (vibrations below 60 cm^-1 counted as 60): 495.8 J/(mol K)
Rotational constants (GHz): 0.922, 0.336, 0.272

27
CN(C)C[C@H](C#N)c1ccc(Cl)cc1 C11H13ClN2
C -0.801 -1.961 -2.029
C -1.300 -3.082 0.053
H -1.416 1.431 0.017
H 3.272 1.272 -0.549
N -2.526 0.698 2.851
H -1.538 -1.816 1.760
H -0.624 0.167 -1.922
H -0.003 2.716 -0.908
C -1.318 -1.852 0.701
H 0.357 1.929 1.783
H -0.605 -2.015 -3.090
Cl -1.022 -4.649 -2.129
H 1.274 3.404 0.110
H 1.661 2.717 -1.481
C -1.078 -0.674 -0.001
C 1.034 2.598 -0.599
N 1.254 1.281 -0.028
C -1.041 -3.124 -1.309
H -1.493 -3.996 0.594
C 0.401 1.051 1.120
C 2.652 1.120 0.333
H 2.821 0.110 0.702
C -1.888 0.690 1.887
H 2.972 1.835 1.105
C -1.033 0.668 0.696
C -0.820 -0.741 -1.368
H 0.807 0.222 1.700